# Calculated bond lengths and angles (isolated molecules, atoms numbered as in the SMILES, hydrogens last)

## FC(F)(F)O[C@@H]1CC[C@H]2COCS[C@@H]2C1

bond: length (Å)
F1-C2: 1.341
C2-F3: 1.320
C2-F4: 1.341
C2-O5: 1.333
O5-C6: 1.449
C6-C7: 1.514
C7-C8: 1.525
C8-C9: 1.527
C9-C10: 1.522
C10-O11: 1.416
O11-C12: 1.400
C12-S13: 1.810
S13-C14: 1.812
C14-C15: 1.523
C15-C6: 1.518
C14-C9: 1.527

angle: value (degrees)
F1-C2-F3: 108.1
F1-C2-F4: 106.1
F1-C2-O5: 112.6
F3-C2-F4: 108.3
F3-C2-O5: 108.7
F4-C2-O5: 112.9
C2-O5-C6: 115.6
O5-C6-C7: 107.2
O5-C6-C15: 109.3
C7-C6-C15: 111.9
C6-C7-C8: 110.5
C7-C8-C9: 111.5
C8-C9-C10: 110.3
C8-C9-C14: 109.6

## FC(F)(F)O[C@@H]1CC[C@H]2COCS[C@H]2C1

bond: length (Å)
F1-C2: 1.340
C2-F3: 1.341
C2-F4: 1.322
C2-O5: 1.332
O5-C6: 1.451
C6-C7: 1.514
C7-C8: 1.525
C8-C9: 1.525
C9-C10: 1.524
C10-O11: 1.418
O11-C12: 1.399
C12-S13: 1.811
S13-C14: 1.822
C14-C15: 1.526
C15-C6: 1.519
C14-C9: 1.533

angle: value (degrees)
F1-C2-F3: 106.2
F1-C2-F4: 108.1
F1-C2-O5: 112.7
F3-C2-F4: 108.2
F3-C2-O5: 112.9
F4-C2-O5: 108.6
C2-O5-C6: 115.6
O5-C6-C7: 107.3
O5-C6-C15: 108.2
C7-C6-C15: 111.8
C6-C7-C8: 110.6
C7-C8-C9: 111.3
C8-C9-C10: 112.4
C8-C9-C14: 111.7

## CCNC(=S)NO

bond: length (Å)
C1-C2: 1.519
C2-N3: 1.452
N3-C4: 1.331
C4=S5: 1.658
C4-N6: 1.393
N6-O7: 1.421

angle: value (degrees)
C1-C2-N3: 112.3
C2-N3-C4: 123.5
N3-C4-S5: 126.6
N3-C4-N6: 115.1
S5-C4-N6: 118.3
C4-N6-O7: 114.3

## N#C[C@@H]1OCN(C(=O)Oc2ncc[nH]2)C[C@H]1SCF

bond: length (Å)
N1#C2: 1.156
C2-C3: 1.481
C3-O4: 1.412
O4-C5: 1.421
C5-N6: 1.442
N6-C7: 1.365
C7=O8: 1.207
C7-O9: 1.362
O9-C10: 1.362
C10:N11: 1.300
N11:C12: 1.384
C12:C13: 1.363
C13:N14: 1.380
N6-C15: 1.458
C15-C16: 1.529
C16-S17: 1.817
S17-C18: 1.787
C18-F19: 1.383
C16-C3: 1.537
N14:C10: 1.349

angle: value (degrees)
N1-C2-C3: 177.7
C2-C3-O4: 110.8
C2-C3-C16: 109.5
O4-C3-C16: 111.7
C3-O4-C5: 112.6
O4-C5-N6: 111.4
C5-N6-C7: 117.0
C5-N6-C15: 112.6
C7-N6-C15: 122.0
N6-C7-O8: 125.5
N6-C7-O9: 110.1
O8-C7-O9: 124.3
C7-O9-C10: 119.8
O9-C10-N11: 120.8

## FC(F)c1nc2c(C(F)(F)F)cc(S)cc2o1

bond: length (Å)
F1-C2: 1.351
C2-F3: 1.352
C2-C4: 1.492
C4:N5: 1.287
N5:C6: 1.394
C6:C7: 1.394
C7-C8: 1.501
C8-F9: 1.335
C8-F10: 1.335
C8-F11: 1.337
C7:C12: 1.384
C12:C13: 1.408
C13-S14: 1.761
C13:C15: 1.393
C15:C16: 1.381
C16:O17: 1.366
O17:C4: 1.359
C16:C6: 1.389

angle: value (degrees)
F1-C2-F3: 107.4
F1-C2-C4: 110.0
F3-C2-C4: 110.0
C2-C4-N5: 125.4
C2-C4-O17: 117.7
N5-C4-O17: 116.9
C4-N5-C6: 103.2
N5-C6-C7: 131.9
N5-C6-C16: 108.8
C7-C6-C16: 119.2
C6-C7-C8: 120.6
C6-C7-C12: 117.9
C8-C7-C12: 121.5
C7-C8-F9: 111.4

## C[Si](C)(C)C[C@@](N)(O)CCl

bond: length (Å)
C1-Si2: 1.870
Si2-C3: 1.871
Si2-C4: 1.864
Si2-C5: 1.892
C5-C6: 1.524
C6-N7: 1.442
C6-O8: 1.428
C6-C9: 1.524
C9-Cl10: 1.795

angle: value (degrees)
C1-Si2-C3: 108.9
C1-Si2-C4: 109.5
C1-Si2-C5: 105.9
C3-Si2-C4: 109.5
C3-Si2-C5: 112.7
C4-Si2-C5: 110.2
Si2-C5-C6: 117.6
C5-C6-N7: 110.1
C5-C6-O8: 106.1
C5-C6-C9: 108.8
N7-C6-O8: 113.9
N7-C6-C9: 108.4
O8-C6-C9: 109.4
C6-C9-Cl10: 111.3